**Molecules in contact, calculated (gas phase, best geometry found, against the relaxed molecules far apart, machine-learned potential, ±0.004 eV)**

pair	interaction energy (eV)	closest contact
CO[SiH2]CCl with ethane, CC	-0.108	H···H 2.51 Å
NC(=O)N1CC1 with phenol, Oc1ccccc1	-0.512	O···H 1.79 Å

20
CO[SiH2]CCl and CC, interaction energy -0.108 eV
C -0.579 0.467 2.244
O -0.839 0.973 0.943
Si -1.996 0.410 -0.052
C -1.497 -1.179 -0.912
Cl -1.229 -2.461 0.316
H -1.493 0.106 2.718
H 0.137 -0.352 2.195
H -0.164 1.275 2.841
H -2.201 1.439 -1.086
H -3.237 0.133 0.700
H -2.276 -1.537 -1.585
H -0.572 -1.077 -1.475
C 2.185 -0.165 -0.232
C 1.800 0.613 -1.481
H 1.430 -0.907 0.026
H 3.130 -0.690 -0.370
H 2.294 0.501 0.623
H 2.576 1.326 -1.756
H 0.881 1.176 -1.322
H 1.650 -0.051 -2.333

25
NC(=O)N1CC1 and Oc1ccccc1, interaction energy -0.512 eV
N -2.088 0.466 -0.470
C -1.413 1.462 0.138
O -0.215 1.667 -0.019
N -2.222 2.237 0.989
C -2.953 3.347 0.359
C -1.780 3.600 1.230
H -1.558 -0.211 -0.996
H -3.011 0.242 -0.150
H -3.955 3.502 0.728
H -2.814 3.473 -0.707
H -1.934 3.946 2.240
H -0.855 3.892 0.754
O 0.504 -0.471 -1.537
C 1.271 -1.383 -0.879
C 1.900 -1.083 0.328
C 2.669 -2.054 0.960
C 2.816 -3.318 0.399
C 2.183 -3.606 -0.806
C 1.412 -2.645 -1.447
H 0.475 0.361 -1.024
H 1.782 -0.099 0.762
H 3.157 -1.817 1.895
H 3.416 -4.068 0.893
H 2.292 -4.584 -1.253
H 0.920 -2.854 -2.386